Computed forces (±0.00018 hartree/bohr), one bond to hydrogen stretched or pressed. Atoms in the order of the SMILES, hydrogens last

molecule	bond	relaxed length (bohr)	length (bohr)	force on H, away from its neighbour (hartree/bohr)	energy above the relaxed shape (hartree)
O=C[C@H](CCl)Cc1ccc([N+](=O)[O-])cc1	C4–H19	2.054	1.808	0.1251	0.0135
N#C/C=C\COO	O7–H12	1.830	2.380	-0.1026	0.0397
C=CCN[C@H](CF)C(=O)O	N4–H16	1.913	2.488	-0.1022	0.0404
OC[C@H](CF)c1ccccc1	C4–H17	2.061	2.268	-0.0506	0.0058
CC(C)(C)C[C@H](O)[C@H](O)c1cccs1	C8–H28	2.071	1.905	0.0691	0.0052
OB(O)[C@H]1CC[C@H](c2ccc(F)cc2)C1	C9–H24	2.045	2.656	-0.0919	0.0378